**Heats of reaction (calculated, gas phase, 298.15 K, machine-learned potential, ±0.6 kcal/mol)**

reaction,type,heat of reaction (kcal/mol)
CC(CCCO)C(C)(C)C → C=CCC(C)C(C)(C)C + water (O),reverse of the addition of water to the C=C bond,7.2
C=CCC(C)C(C)(C)CCl + hydrogen chloride (Cl) → C=CCC(C)C(C)(C)C + chlorine (ClCl),reverse of the chlorination of a saturated carbon,28.9